Calculated proton affinities (isolated molecules, 298.15 K, ±0.02 eV):

O=COC(=O)CC(=O)O:

{"ion_formed": "O=COC(=[OH+])CC(=O)O", "atom": "O", "proton_affinity_ev": 8.416}
{"ion_formed": "O=COC(=O)CC(O)=[OH+]", "atom": "O", "proton_affinity_ev": 8.400}
{"ion_formed": "O=C(O)CC(=O)OC=[OH+]", "atom": "O", "proton_affinity_ev": 8.122}

CSCC(=O)N(C)CF:

{"ion_formed": "CSCC(=[OH+])N(C)CF", "atom": "O", "proton_affinity_ev": 9.261}

O=C1CCC(CF)N1:

{"ion_formed": "[OH+]=C1CCC(CF)N1", "atom": "O", "proton_affinity_ev": 9.211}

COCSC(=O)CN:

{"ion_formed": "COCSC(=O)C[NH3+]", "atom": "N", "proton_affinity_ev": 9.349}
{"ion_formed": "COCSC(=[OH+])CN", "atom": "O", "proton_affinity_ev": 9.070}
{"ion_formed": "COC[SH+]C(=O)CN", "atom": "S", "proton_affinity_ev": 8.370}

O=C1CCC(Br)O1:

{"ion_formed": "[OH+]=C1CCC(Br)O1", "atom": "O", "proton_affinity_ev": 8.393}

O=C1OCC1CO:

{"ion_formed": "OCC1COC1=[OH+]", "atom": "O", "proton_affinity_ev": 8.417}

C#Cc1ccnc(F)n1:

{"ion_formed": "C#Cc1cc[nH+]c(F)n1", "atom": "N", "proton_affinity_ev": 8.897}
{"ion_formed": "C#Cc1ccnc(F)[nH+]1", "atom": "N", "proton_affinity_ev": 8.892}

C1=C(C2CO2)CCC1:

{"ion_formed": "C1=C(C2C[OH+]2)CCC1", "atom": "O", "proton_affinity_ev": 8.377}

CC(=O)CCC(C)=S:

{"ion_formed": "CC(=[OH+])CCC(C)=S", "atom": "O", "proton_affinity_ev": 9.025}
{"ion_formed": "CC(=O)CCC(C)=[SH+]", "atom": "S", "proton_affinity_ev": 9.010}

C=CCC(=N)O:

{"ion_formed": "C=CCC(=[NH2+])O", "atom": "N", "proton_affinity_ev": 9.644}
{"ion_formed": "C=CCC(=N)[OH2+]", "atom": "O", "proton_affinity_ev": 7.738}

N#Cc1ccncc1O:

{"ion_formed": "N#Cc1cc[nH+]cc1O", "atom": "N", "proton_affinity_ev": 9.167}
{"ion_formed": "[NH+]#Cc1ccncc1O", "atom": "N", "proton_affinity_ev": 8.163}
{"ion_formed": "N#Cc1ccncc1[OH2+]", "atom": "O", "proton_affinity_ev": 7.007}

N#CCC(=O)CCC=O:

{"ion_formed": "N#CCC(=O)CCC=[OH+]", "atom": "O", "proton_affinity_ev": 8.475}
{"ion_formed": "[NH+]#CCC(=O)CCC=O", "atom": "N", "proton_affinity_ev": 8.377}